**Calculated conformers of Cc1ccc(/N=C\[C@]2(O[C@H]3CS3)OC[C@@H]3OCCC[C@@]3(Br)S2)o1 (gas phase, atoms numbered as in the SMILES, hydrogens last, ±0.4 kJ/mol)**

conformer	shape	relative energy (kJ/mol)
1	C4-C5-N6-C7 168°; N6-C7-C8-O9 -48°; C7-C8-O9-C10 -41°; C8-O9-C10-C11 -161°	0.00
2	C4-C5-N6-C7 -177°; N6-C7-C8-O9 -57°; C7-C8-O9-C10 -173°; C8-O9-C10-C11 -174°; C7 on C8 axial; O9 on C8 equatorial; O16 on C15 equatorial; C19 on C20 equatorial; Br21 on C20 axial; C14 on C15 equatorial; Br21 on C20 axial; S22 on C20 equatorial	1.77
3	C4-C5-N6-C7 -8°; N6-C7-C8-O9 -45°; C7-C8-O9-C10 -46°; C8-O9-C10-C11 -169°	2.22
4	C4-C5-N6-C7 7°; N6-C7-C8-O9 -56°; C7-C8-O9-C10 -54°; C8-O9-C10-C11 115°	8.33